Computed forces (±0.00018 hartree/bohr), one bond to hydrogen stretched or pressed. Atoms in the order of the SMILES, hydrogens last

molecule	bond	relaxed length (bohr)	length (bohr)	force on H, away from its neighbour (hartree/bohr)	energy above the relaxed shape (hartree)
O=NOCCCl	C4–H7	2.058	1.893	0.0728	0.0055
C=CC[C@H]1C=C([S@@](C)=O)C1	C4–H16	2.064	1.818	0.1210	0.0131
COc1ccc([C@H](C)Cl)cc1	C1–H14	2.062	2.475	-0.0747	0.0190